# Conformers, calculated (gas phase, atoms numbered as in the SMILES, hydrogens last, from a machine-learned potential, ±0.4 kJ/mol)

## C=C/C=C(/C=O)c1ccccc1

conformer: shape, relative energy (kJ/mol)
- 1: C1-C2-C3-C4 -178°; C3-C4-C5-O6 177°; C3-C4-C7-C8 51°, 0.0
- 2: C1-C2-C3-C4 180°; C3-C4-C5-O6 0°; C3-C4-C7-C8 -90°, 10.5
- 3: C1-C2-C3-C4 30°; C3-C4-C5-O6 177°; C3-C4-C7-C8 55°, 16.9
- 4: C1-C2-C3-C4 -30°; C3-C4-C5-O6 -1°; C3-C4-C7-C8 -58°, 23.4

## C=C/C=C(\C=O)c1ccccc1

- 1: C1-C2-C3-C4 -179°; C3-C4-C5-O6 -179°; C3-C4-C7-C8 41°, 0.0
- 2: C1-C2-C3-C4 -42°; C3-C4-C5-O6 167°; C3-C4-C7-C8 -39°, 10.7
- 3: C1-C2-C3-C4 -49°; C3-C4-C5-O6 -42°; C3-C4-C7-C8 -36°, 28.7

## COC(=O)COC(=O)OCC(C)C

- 1: C1-O2-C3-O4 1°; O2-C3-C5-O6 175°; C3-C5-O6-C7 -72°; C5-O6-C7-O8 -5°; O6-C7-O9-C10 -180°, 0.0
- 2: C1-O2-C3-O4 1°; O2-C3-C5-O6 175°; C3-C5-O6-C7 -72°; C5-O6-C7-O8 -5°; O6-C7-O9-C10 -180°, 0.1
- 3: C1-O2-C3-O4 1°; O2-C3-C5-O6 179°; C3-C5-O6-C7 -73°; C5-O6-C7-O8 -7°; O6-C7-O9-C10 -179°, 1.1
- 4: C1-O2-C3-O4 -4°; O2-C3-C5-O6 -13°; C3-C5-O6-C7 -69°; C5-O6-C7-O8 -2°; O6-C7-O9-C10 178°, 2.4
- 5: C1-O2-C3-O4 -3°; O2-C3-C5-O6 -10°; C3-C5-O6-C7 -70°; C5-O6-C7-O8 -2°; O6-C7-O9-C10 180°, 3.6

## C#C[C@H]1CC(=O)N(S)C1

- 1: C5-N7-S8-H14 78°, 0.0
- 2: C5-N7-S8-H14 -79°, 3.2

16
C#C[C@H]1CC(=O)N(S)C1 conformer 1, 0.0 kJ/mol
C -0.74 1.28 2.91
C -0.62 0.56 1.94
C -0.46 -0.28 0.77
C -1.24 0.18 -0.46
C -0.43 -0.35 -1.64
O -0.78 -0.41 -2.79
N 0.81 -0.71 -1.14
S 2.08 -1.20 -2.13
C 0.99 -0.33 0.26
H -0.86 1.90 3.76
H -0.76 -1.30 1.02
H -2.26 -0.18 -0.50
H -1.26 1.27 -0.53
H 2.47 0.01 -2.57
H 1.60 -1.07 0.78
H 1.47 0.65 0.34

16
C#C[C@H]1CC(=O)N(S)C1 conformer 2, 3.2 kJ/mol
C 0.60 -0.75 2.83
C 0.67 -0.13 1.80
C 0.75 0.61 0.54
C 1.27 -0.27 -0.60
C 0.02 -0.88 -1.22
O -0.03 -1.80 -2.00
N -1.05 -0.15 -0.75
S -2.63 -0.41 -1.27
C -0.66 1.00 0.04
H 0.54 -1.31 3.73
H 1.36 1.50 0.68
H 1.76 0.32 -1.37
H 1.96 -1.05 -0.27
H -2.57 0.25 -2.44
H -1.36 1.17 0.86
H -0.62 1.90 -0.58

## N/C=C\c1cccc(-c2ccccc2)c1

- 1: H16-N1-C2-C3 155°; C2-C3-C4-C5 -149°; C7-C8-C9-C10 40°, 0.0
- 2: H16-N1-C2-C3 22°; C2-C3-C4-C5 -146°; C7-C8-C9-C10 -35°, 0.5
- 3: H16-N1-C2-C3 23°; C2-C3-C4-C5 33°; C7-C8-C9-C10 -141°, 0.6
- 4: H16-N1-C2-C3 -154°; C2-C3-C4-C5 -33°; C7-C8-C9-C10 -142°, 0.6

## O=C(/C=C/CCl)CCl

- 1: O1-C2-C3-C4 4°; C3-C4-C5-Cl6 2°; O1-C2-C7-Cl8 -128°, 0.0
- 2: O1-C2-C3-C4 -177°; C3-C4-C5-Cl6 -120°; O1-C2-C7-Cl8 -111°, 1.6
- 3: O1-C2-C3-C4 4°; C3-C4-C5-Cl6 -119°; O1-C2-C7-Cl8 -131°, 1.7
- 4: O1-C2-C3-C4 175°; C3-C4-C5-Cl6 -122°; O1-C2-C7-Cl8 112°, 3.2
- 5: O1-C2-C3-C4 177°; C3-C4-C5-Cl6 -121°; O1-C2-C7-Cl8 1°, 6.2

14
O=C(/C=C/CCl)CCl conformer 1, 0.0 kJ/mol
O -1.46 -1.12 -1.30
C -0.41 -1.14 -0.70
C 0.14 0.03 0.03
C -0.58 1.15 0.11
C -0.18 2.42 0.79
Cl 1.45 2.38 1.50
C 0.44 -2.40 -0.72
Cl 0.88 -2.89 0.94
H 1.11 -0.06 0.49
H -1.56 1.17 -0.36
H -0.87 2.65 1.59
H -0.20 3.24 0.08
H -0.13 -3.20 -1.18
H 1.36 -2.22 -1.26

14
O=C(/C=C/CCl)CCl conformer 2, 1.6 kJ/mol
O -0.81 -2.64 -0.35
C -0.24 -1.57 -0.44
C -0.58 -0.46 0.47
C -0.05 0.77 0.40
C -0.44 1.86 1.33
Cl -1.12 3.23 0.39
C 0.81 -1.37 -1.52
Cl 2.43 -1.22 -0.79
H -1.34 -0.70 1.21
H 0.70 1.01 -0.33
H 0.41 2.26 1.86
H -1.20 1.55 2.03
H 0.63 -0.47 -2.10
H 0.81 -2.24 -2.16

14
O=C(/C=C/CCl)CCl conformer 3, 1.7 kJ/mol
O 0.43 -1.37 1.72
C -0.03 -1.27 0.61
C -0.14 0.03 -0.10
C 0.35 1.15 0.45
C 0.25 2.48 -0.20
Cl 1.89 3.13 -0.52
C -0.58 -2.49 -0.10
Cl 0.08 -2.63 -1.75
H -0.62 0.05 -1.07
H 0.85 1.09 1.40
H -0.25 3.20 0.44
H -0.27 2.43 -1.16
H -1.66 -2.43 -0.18
H -0.30 -3.38 0.46

14
O=C(/C=C/CCl)CCl conformer 4, 3.2 kJ/mol
O 0.30 -0.89 -2.62
C 0.50 -0.46 -1.50
C -0.61 -0.31 -0.55
C -0.47 0.06 0.73
C -1.62 0.14 1.67
Cl -1.74 1.79 2.34
C 1.92 -0.12 -1.08
Cl 2.09 1.64 -0.85
H -1.59 -0.54 -0.96
H 0.50 0.32 1.13
H -1.49 -0.52 2.52
H -2.56 -0.08 1.18
H 2.19 -0.60 -0.14
H 2.59 -0.42 -1.87